Conformers (computed, isolated molecules, atoms numbered as in the SMILES, hydrogens last, ±0.004 eV):

CC(=O)N[C@@]12CCC[C@H]1NC2:

conformer,shape,relative energy (eV)
1,C1-C2-N4-C5 168°; C2-N4-C5-C6 77°,0.000
2,C1-C2-N4-C5 -19°; C2-N4-C5-C6 83°,0.141
3,C1-C2-N4-C5 -173°; C2-N4-C5-C6 81°,0.168
4,C1-C2-N4-C5 -13°; C2-N4-C5-C6 88°,0.172
5,C1-C2-N4-C5 -176°; C2-N4-C5-C6 -167°; hydrogen bond N10-H···O3 1.98 Å,0.253

CS[C@@]1([N+](=O)[O-])C[C@H](OC(F)(F)F)CS1:

conformer,shape,relative energy (eV)
1,C1-S2-C3-N4 73°; S2-C3-N4-O5 101°; C7-C8-O9-C10 99°; C8-O9-C10-F11 -57°,0.000
2,C1-S2-C3-N4 -52°; S2-C3-N4-O5 106°; C7-C8-O9-C10 150°; C8-O9-C10-F11 176°,0.021
3,C1-S2-C3-N4 -53°; S2-C3-N4-O5 103°; C7-C8-O9-C10 99°; C8-O9-C10-F11 -57°,0.024
4,C1-S2-C3-N4 70°; S2-C3-N4-O5 93°; C7-C8-O9-C10 98°; C8-O9-C10-F11 -175°,0.028
5,C1-S2-C3-N4 -57°; S2-C3-N4-O5 -82°; C7-C8-O9-C10 146°; C8-O9-C10-F11 177°,0.066

CC(=O)[C@@H]1CCC[C@@H](C#C[C@@H]2N[C@H]3NCC[C@@H]3S2)C1:

conformer,shape,relative energy (eV)
1,C1-C2-C4-C5 -51°; C2 on C4 axial; C9 on C8 equatorial,0.000
2,C1-C2-C4-C5 -166°; C2 on C4 equatorial; C9 on C8 axial,0.023
3,C1-C2-C4-C5 -149°; C2 on C4 equatorial; C9 on C8 axial,0.039
4,C1-C2-C4-C5 -164°; C2 on C4 axial; C9 on C8 equatorial,0.040
5,C1-C2-C4-C5 41°; C2 on C4 equatorial; C9 on C8 axial,0.066

CC(=O)[C@@H]1CCC[C@@H](C#C[C@@H]2N[C@H]3NCC[C@H]3S2)C1:

conformer,shape,relative energy (eV)
1,C1-C2-C4-C5 174°; C2 on C4 axial; C9 on C8 equatorial,0.000
2,C1-C2-C4-C5 -75°; C2 on C4 axial; C9 on C8 equatorial,0.023
3,C1-C2-C4-C5 -154°; C2 on C4 equatorial; C9 on C8 axial,0.214
4,C1-C2-C4-C5 -67°,0.232

CC(=O)[C@@H]1CCC[C@@H](C#C[C@H]2N[C@@H]3NCC[C@H]3S2)C1:

conformer,shape,relative energy (eV)
1,C1-C2-C4-C5 173°; C2 on C4 axial; C9 on C8 equatorial,0.000
2,C1-C2-C4-C5 -155°; C2 on C4 equatorial; C9 on C8 axial,0.010
3,C1-C2-C4-C5 -53°; C2 on C4 axial; C9 on C8 equatorial,0.059
4,C1-C2-C4-C5 39°; C2 on C4 equatorial; C9 on C8 axial,0.060
5,C1-C2-C4-C5 174°; C2 on C4 axial; C9 on C8 equatorial,0.067

NN[C@H]1CC[C@@H](N)CC1:

conformer,shape,relative energy (eV)
1,H10-N1-N2-C3 -89°; N1-N2-C3-C4 72°; C5-C6-N7-H19 -61°; N2 on C3 axial; N7 on C6 equatorial,0.000
2,H10-N1-N2-C3 -88°; N1-N2-C3-C4 167°; C5-C6-N7-H19 -63°; N2 on C3 equatorial; N7 on C6 axial,0.043
3,H10-N1-N2-C3 -87°; N1-N2-C3-C4 168°; C5-C6-N7-H19 -177°; N2 on C3 equatorial; N7 on C6 axial,0.052
4,H10-N1-N2-C3 -90°; N1-N2-C3-C4 59°; C5-C6-N7-H19 59°; N2 on C3 equatorial; N7 on C6 axial,0.076
5,H10-N1-N2-C3 -173°; N1-N2-C3-C4 180°; C5-C6-N7-H19 180°; N2 on C3 axial; N7 on C6 equatorial,0.179